## Reaction energies, computed (isolated molecules, 298.15 K, from a machine-learned potential, ±2 kJ/mol)

reaction,type,reaction enthalpy (kJ/mol),Gibbs energy of reaction (kJ/mol)
N#Cc1nncnc1F + ClCl (chlorine) = N#Cc1nnc(Cl)nc1F + Cl (hydrogen chloride),chlorination of the aromatic ring,-113,-111
N#Cc1nncnc1F + O[N+](=O)[O-] (nitric acid) = N#Cc1nnc([N+](=O)[O-])nc1F + O (water),nitration of the aromatic ring with nitric acid,-72,-67
N#Cc1nncnc1F + C (methane) = C#N (hydrogen cyanide) + Cc1nncnc1F,exchange of groups with methane,-12,-15
N#Cc1nncnc1F + O (water) = NC(=O)c1nncnc1F,addition of water to the C≡N bond,-102,-54
N#Cc1nnco1 + C (methane) = C#N (hydrogen cyanide) + Cc1nnco1,exchange of groups with methane,-21,-24
N#Cc1nnco1 + O[N+](=O)[O-] (nitric acid) = N#Cc1nnc([N+](=O)[O-])o1 + O (water),nitration of the aromatic ring with nitric acid,-52,-47
N#Cc1nnco1 + O (water) = NC(=O)c1nnco1,addition of water to the C≡N bond,-110,-63
N#Cc1nnco1 + ClCl (chlorine) = N#Cc1nnc(Cl)o1 + Cl (hydrogen chloride),chlorination of the aromatic ring,-98,-96
N#Cc1nncs1 + C (methane) = C#N (hydrogen cyanide) + Cc1nncs1,exchange of groups with methane,-4,-8
N#Cc1nncs1 + ClCl (chlorine) = N#Cc1nnc(Cl)s1 + Cl (hydrogen chloride),chlorination of the aromatic ring,-102,-100
N#Cc1nncs1 + O (water) = NC(=O)c1nncs1,addition of water to the C≡N bond,-113,-66
N#Cc1nncs1 + O[N+](=O)[O-] (nitric acid) = N#Cc1nnc([N+](=O)[O-])s1 + O (water),nitration of the aromatic ring with nitric acid,-72,-67